Calculated proton affinities (isolated molecules, 298.15 K, from a machine-learned potential, ±0.6 kcal/mol)

**C=Cc1cccc2cc(N(C)C)[nH]c12**

| ion formed | atom | proton affinity (kcal/mol) |
| --- | --- | --- |
| C=Cc1cccc2cc([NH+](C)C)[nH]c12 | N | 218.9 |

**C=Cc1cccc2cc(N)[nH]c12**

| ion formed | atom | proton affinity (kcal/mol) |
| --- | --- | --- |
| C=Cc1cccc2cc([NH3+])[nH]c12 | N | 205.6 |

**C=Cc1cccc2cc(O)[nH]c12**

| ion formed | atom | proton affinity (kcal/mol) |
| --- | --- | --- |
| C=Cc1cccc2cc([OH2+])[nH]c12 | O | 170.9 |

**C=Cc1cccc2cc(OC(C)=O)[nH]c12**

| ion formed | atom | proton affinity (kcal/mol) |
| --- | --- | --- |
| C=Cc1cccc2cc(OC(C)=[OH+])[nH]c12 | O | 196.9 |

**C=Cc1cccc2cc(OC)[nH]c12**

| ion formed | atom | proton affinity (kcal/mol) |
| --- | --- | --- |
| C=Cc1cccc2cc([OH+]C)[nH]c12 | O | 180.3 |

**C=Cc1cccc2cc(S(C)(=O)=O)[nH]c12**

| ion formed | atom | proton affinity (kcal/mol) |
| --- | --- | --- |
| C=Cc1cccc2cc(S(C)(=O)=[OH+])[nH]c12 | O | 197.4 |

**C=Cc1cccc2cc(S)[nH]c12**

| ion formed | atom | proton affinity (kcal/mol) |
| --- | --- | --- |
| C=Cc1cccc2cc([SH2+])[nH]c12 | S | 185.1 |

**C=Cc1cccc2cc(SC)[nH]c12**

| ion formed | atom | proton affinity (kcal/mol) |
| --- | --- | --- |
| C=Cc1cccc2cc([SH+]C)[nH]c12 | S | 197.7 |